**Calculated conformers of CC(=O)[C@]1(NC(=O)CCl)CC[C@H]2C[C@@H](Cl)[C@H](CN)CC[C@H]2C1 (gas phase, atoms numbered as in the SMILES, hydrogens last, ±0.004 eV)**

conformer: shape, relative energy (eV)
1: C1-C2-C4-N5 26°; C2-C4-N5-C6 63°; C4-N5-C6-O7 -8°; N5-C6-C8-Cl9 -5°; C14-C16-C17-N18 179°; C2 on C4 equatorial; N5 on C4 axial; C13 on C12 equatorial; C20 on C21 axial, 0.000
2: C1-C2-C4-N5 -30°; C2-C4-N5-C6 -58°; C4-N5-C6-O7 5°; N5-C6-C8-Cl9 1°; C14-C16-C17-N18 -54°, 0.011
3: C1-C2-C4-N5 -177°; C2-C4-N5-C6 -176°; C4-N5-C6-O7 0°; N5-C6-C8-Cl9 0°; C14-C16-C17-N18 -60°, 0.137
4: C1-C2-C4-N5 -139°; C2-C4-N5-C6 53°; C4-N5-C6-O7 6°; N5-C6-C8-Cl9 -11°; C14-C16-C17-N18 47°; C2 on C4 equatorial; N5 on C4 axial; C13 on C12 equatorial; C20 on C21 axial, 0.171
5: C1-C2-C4-N5 -35°; C2-C4-N5-C6 -59°; C4-N5-C6-O7 8°; N5-C6-C8-Cl9 5°; C14-C16-C17-N18 -59°, 0.187